**Calculated bond strengths (isolated molecules, 298.15 K, ±0.02 eV)**

c1ccc(Oc2ccon2)cc1

{"bond": "C-O", "radicals_formed": "phenyl radical, [c]1ccccc1 + [O]c1ccon1", "bond_dissociation_enthalpy_ev": 3.642}
{"bond": "C-O", "radicals_formed": "phenoxy radical, [O]c1ccccc1 + [c]1ccon1", "bond_dissociation_enthalpy_ev": 3.642}
{"bond": "C-H", "radicals_formed": "[c]1ccc(Oc2ccon2)cc1 + hydrogen atom, [H]", "bond_dissociation_enthalpy_ev": 4.919}
{"bond": "C-H", "radicals_formed": "[c]1cccc(Oc2ccon2)c1 + hydrogen atom, [H]", "bond_dissociation_enthalpy_ev": 4.895}
{"bond": "C-H", "radicals_formed": "[c]1ccccc1Oc1ccon1 + hydrogen atom, [H]", "bond_dissociation_enthalpy_ev": 4.914}
{"bond": "C-H", "radicals_formed": "[c]1conc1Oc1ccccc1 + hydrogen atom, [H]", "bond_dissociation_enthalpy_ev": 5.312}
{"bond": "C-H", "radicals_formed": "[c]1cc(Oc2ccccc2)no1 + hydrogen atom, [H]", "bond_dissociation_enthalpy_ev": 5.131}

CC(=O)CC1NC(=O)C1C=O

{"bond": "C-C", "radicals_formed": "methyl radical, [CH3] + O=[C]CC1NC(=O)C1C=O", "bond_dissociation_enthalpy_ev": 3.739}
{"bond": "C-C", "radicals_formed": "acetyl radical, C[C]=O + [CH2]C1NC(=O)C1C=O", "bond_dissociation_enthalpy_ev": 3.665}
{"bond": "C-C", "radicals_formed": "[CH2]C(C)=O + O=CC1[CH]NC1=O", "bond_dissociation_enthalpy_ev": 3.738}
{"bond": "C-C", "radicals_formed": "CC(=O)CC1[CH]C(=O)N1 + formyl radical, [CH]=O", "bond_dissociation_enthalpy_ev": 3.620}
{"bond": "C-H", "radicals_formed": "[CH2]C(=O)CC1NC(=O)C1C=O + hydrogen atom, [H]", "bond_dissociation_enthalpy_ev": 4.180}
{"bond": "C-H", "radicals_formed": "CC(=O)[CH]C1NC(=O)C1C=O + hydrogen atom, [H]", "bond_dissociation_enthalpy_ev": 4.097}
{"bond": "C-H", "radicals_formed": "CC(=O)C[C]1NC(=O)C1C=O + hydrogen atom, [H]", "bond_dissociation_enthalpy_ev": 4.210}
{"bond": "N-H", "radicals_formed": "CC(=O)CC1[N]C(=O)C1C=O + hydrogen atom, [H]", "bond_dissociation_enthalpy_ev": 4.749}
{"bond": "C-H", "radicals_formed": "CC(=O)CC1NC(=O)[C]1C=O + hydrogen atom, [H]", "bond_dissociation_enthalpy_ev": 4.039}
{"bond": "C-H", "radicals_formed": "CC(=O)CC1NC(=O)C1[C]=O + hydrogen atom, [H]", "bond_dissociation_enthalpy_ev": 3.940}

N#CCCOC=CC1CCC1

{"bond": "C-C", "radicals_formed": "[C]#N + [CH2]COC=CC1CCC1", "bond_dissociation_enthalpy_ev": 5.242}
{"bond": "C-C", "radicals_formed": "[CH2]C#N + [CH2]OC=CC1CCC1", "bond_dissociation_enthalpy_ev": 3.537}
{"bond": "C-O", "radicals_formed": "[CH2]CC#N + [O]C=CC1CCC1", "bond_dissociation_enthalpy_ev": 2.719}
{"bond": "C-O", "radicals_formed": "N#CCC[O] + [CH]=CC1CCC1", "bond_dissociation_enthalpy_ev": 4.380}
{"bond": "C-C", "radicals_formed": "[CH]=COCCC#N + [CH]1CCC1", "bond_dissociation_enthalpy_ev": 4.474}
{"bond": "C-H", "radicals_formed": "N#C[CH]COC=CC1CCC1 + hydrogen atom, [H]", "bond_dissociation_enthalpy_ev": 4.090}
{"bond": "C-H", "radicals_formed": "N#CC[CH]OC=CC1CCC1 + hydrogen atom, [H]", "bond_dissociation_enthalpy_ev": 4.231}
{"bond": "C-H", "radicals_formed": "N#CCCO[C]=CC1CCC1 + hydrogen atom, [H]", "bond_dissociation_enthalpy_ev": 4.727}
{"bond": "C-H", "radicals_formed": "N#CCCOC=[C]C1CCC1 + hydrogen atom, [H]", "bond_dissociation_enthalpy_ev": 4.754}
{"bond": "C-H", "radicals_formed": "N#CCCOC=C[C]1CCC1 + hydrogen atom, [H]", "bond_dissociation_enthalpy_ev": 3.713}
{"bond": "C-H", "radicals_formed": "N#CCCOC=CC1[CH]CC1 + hydrogen atom, [H]", "bond_dissociation_enthalpy_ev": 4.367}
{"bond": "C-H", "radicals_formed": "N#CCCOC=CC1C[CH]C1 + hydrogen atom, [H]", "bond_dissociation_enthalpy_ev": 4.356}